Bond dissociation enthalpies, computed (gas phase, 298.15 K, ±0.02 eV):

CCC([SiH3])C#N

bond	radicals formed	bond dissociation enthalpy (eV)
C-Si	CC[CH]C#N + [SiH3]	3.348
C-C	[CH2]C + N#C[CH][SiH3]	3.467
C-C	[CH3] + [CH2]C([SiH3])C#N	3.868
C-H	CC[C]([SiH3])C#N + [H]	3.895
Si-H	CCC([SiH2])C#N + [H]	4.029
C-H	C[CH]C([SiH3])C#N + [H]	4.247
C-H	[CH2]CC([SiH3])C#N + [H]	4.427
C-C	CC[CH][SiH3] + [C]#N	5.125

CCCC(C#N)[N+](=O)[O-]

bond	radicals formed	bond dissociation enthalpy (eV)
C-N	CCC[CH]C#N + O=[N+][O-]	2.025
C-C	[CH2]CC + N#C[CH][N+](=O)[O-]	3.733
C-H	CCC[C](C#N)[N+](=O)[O-] + [H]	3.905
C-C	[CH3] + [CH2]CC(C#N)[N+](=O)[O-]	3.937
C-C	[CH2]C + [CH2]C(C#N)[N+](=O)[O-]	3.991
C-H	C[CH]CC(C#N)[N+](=O)[O-] + [H]	4.296
C-H	CC[CH]C(C#N)[N+](=O)[O-] + [H]	4.342
C-H	[CH2]CCC(C#N)[N+](=O)[O-] + [H]	4.435
C-C	CCC[CH][N+](=O)[O-] + [C]#N	4.726

COC(=O)CC(C)C#N

bond	radicals formed	bond dissociation enthalpy (eV)
C-C	[CH2]C(=O)OC + C[CH]C#N	3.361
C-C	COC(=O)C[CH]C#N + [CH3]	3.588
C-O	[CH3] + CC(C#N)CC([O])=O	3.882
C-H	COC(=O)C[C](C)C#N + [H]	3.973
C-C	CO[C]=O + [CH2]C(C)C#N	4.114
C-H	COC(=O)[CH]C(C)C#N + [H]	4.165
C-H	[CH2]OC(=O)CC(C)C#N + [H]	4.329
C-O	C[O] + CC(C#N)C[C]=O	4.394
C-H	[CH2]C(C#N)CC(=O)OC + [H]	4.474
C-C	C[CH]CC(=O)OC + [C]#N	5.172